Bond lengths and angles of COc1cncc2c1CCC2 (calculated, gas phase, atoms numbered as in the SMILES, hydrogens last):

bond: length (Å)
C1-O2: 1.417
O2-C3: 1.359
C3:C4: 1.396
C4:N5: 1.340
N5:C6: 1.332
C6:C7: 1.390
C7:C8: 1.385
C8-C9: 1.502
C9-C10: 1.541
C10-C11: 1.541
C8:C3: 1.390
C11-C7: 1.507
C1-H12: 1.085
C1-H13: 1.091
C1-H14: 1.091
C4-H15: 1.081
C6-H16: 1.083
C9-H17: 1.093
C9-H18: 1.088
C10-H19: 1.088
C10-H20: 1.090
C11-H21: 1.093
C11-H22: 1.089

angle: value (degrees)
C1-O2-C3: 116.6
O2-C3-C4: 125.2
O2-C3-C8: 117.2
C4-C3-C8: 117.6
C3-C4-N5: 123.4
C4-N5-C6: 118.5
N5-C6-C7: 122.1
C6-C7-C8: 119.5
C6-C7-C11: 130.4
C8-C7-C11: 110.1
C7-C8-C9: 111.3
C7-C8-C3: 119.0
C9-C8-C3: 129.7
C8-C9-C10: 102.3